Computed geometry (isolated molecules, Å, at the energy minimum)

**N[C@@H](CO)Oc1nnnn1CC(=O)O, C5H9N5O4**

23
N[C@@H](CO)Oc1nnnn1CC(=O)O
N 2.89 -0.70 -0.55
C 1.66 -0.41 -1.16
C 0.85 -1.68 -1.38
O 0.70 -2.40 -0.17
O 0.86 0.47 -0.25
C -0.21 1.02 -0.78
N -0.53 1.18 -2.05
N -1.74 1.81 -2.02
N -2.14 2.03 -0.82
N -1.17 1.54 -0.01
C -1.31 1.49 1.42
C -1.51 0.08 1.91
O -1.48 -0.91 1.23
O -1.70 0.07 3.24
H 2.77 -1.29 0.26
H 3.42 0.13 -0.32
H 1.78 0.15 -2.08
H -0.11 -1.44 -1.83
H 1.41 -2.31 -2.06
H -0.03 -2.00 0.31
H -0.42 1.90 1.90
H -2.17 2.10 1.69
H -1.80 -0.85 3.51

Rotational constants (GHz): 0.850, 0.628, 0.436

**NCCCCCF, C5H12FN**

19
NCCCCCF
N -1.32 -0.63 2.33
C -1.95 -0.12 1.11
C -0.97 0.69 0.29
C 0.21 -0.13 -0.21
C 1.15 0.68 -1.10
C 2.31 -0.13 -1.61
F 1.85 -1.18 -2.40
H -0.66 -1.36 2.11
H -2.02 -1.05 2.93
H -2.37 -0.92 0.48
H -2.78 0.52 1.41
H -1.49 1.12 -0.57
H -0.60 1.52 0.90
H -0.15 -1.00 -0.77
H 0.79 -0.51 0.64
H 1.55 1.53 -0.55
H 0.60 1.08 -1.95
H 2.98 0.47 -2.23
H 2.88 -0.57 -0.79

Rotational constants (GHz): 6.041, 0.953, 0.914

**CS[C@@H]1C[C@@H](O)C[C@@H](CN[C@H]2CCCCS2)C1, C13H25NOS2**

42
CS[C@@H]1C[C@@H](O)C[C@@H](CN[C@H]2CCCCS2)C1
C 1.88 1.48 2.03
S 0.70 2.45 1.06
C 1.44 2.26 -0.60
C 0.78 3.25 -1.56
C -0.66 2.86 -1.90
O -1.18 3.72 -2.91
C -0.72 1.45 -2.44
C -0.13 0.46 -1.44
C -0.25 -0.98 -1.95
N 0.32 -2.01 -1.09
C -0.07 -1.94 0.30
C -1.53 -2.31 0.51
C -1.95 -2.18 1.97
C -1.14 -3.07 2.91
C 0.35 -2.77 2.85
S 1.02 -3.08 1.20
C 1.32 0.83 -1.14
H 1.60 1.61 3.07
H 1.83 0.42 1.78
H 2.89 1.86 1.88
H 2.49 2.52 -0.49
H 1.35 3.26 -2.49
H 0.81 4.26 -1.14
H -1.28 2.93 -1.00
H -1.21 4.61 -2.56
H -1.76 1.20 -2.66
H -0.17 1.41 -3.38
H -0.70 0.55 -0.51
H 0.24 -1.06 -2.92
H -1.31 -1.20 -2.11
H 1.33 -1.97 -1.15
H 0.09 -0.95 0.75
H -2.16 -1.65 -0.10
H -1.68 -3.33 0.15
H -3.01 -2.42 2.07
H -1.83 -1.14 2.28
H -1.31 -4.12 2.66
H -1.49 -2.92 3.94
H 0.54 -1.74 3.13
H 0.91 -3.42 3.52
H 1.76 0.13 -0.43
H 1.90 0.77 -2.06

Rotational constants (GHz): 0.607, 0.219, 0.194